Relaxed molecules: computed positions (Å); atoms in the order of the SMILES, hydrogens last

atom x y z
C1 -2.294 2.498 2.442
C2 -1.577 1.821 1.309
C3 -2.006 1.984 -0.008
C4 -1.321 1.387 -1.058
C5 -0.206 0.582 -0.817
C6 0.489 -0.021 -1.983
N7 0.880 -1.219 -2.179
C8 0.646 -2.252 -1.184
C9 1.976 -2.830 -0.733
N10 2.784 -1.795 -0.089
C11 0.237 0.425 0.498
C12 -0.445 1.040 1.541
H13 -3.362 2.564 2.247
H14 -1.920 3.513 2.584
H15 -2.149 1.958 3.376
H16 -2.880 2.588 -0.213
H17 -1.662 1.533 -2.075
H18 0.660 0.666 -2.812
H19 0.086 -3.043 -1.685
H20 0.071 -1.912 -0.322
H21 2.471 -3.285 -1.598
H22 1.784 -3.617 -0.004
H23 3.629 -2.200 0.292
H24 3.080 -1.124 -0.789
H25 1.117 -0.171 0.699
H26 -0.088 0.911 2.556

Bonds of each atom but hydrogen, with their lengths:
C1: C2 1.502, H13 1.088, H14 1.091, H15 1.089
C2: C1 1.502, C3 1.395, C12 1.395
C3: C2 1.395, C4 1.389, H16 1.082
C4: C3 1.389, C5 1.396, H17 1.083
C5: C4 1.396, C6 1.485, C11 1.396
C6: C5 1.485, N7 1.275, H18 1.090
N7: C6 1.275, C8 1.453
C8: N7 1.453, C9 1.519, H19 1.091, H20 1.091
C9: C8 1.519, N10 1.462, H21 1.096, H22 1.090
N10: C9 1.462, H23 1.012, H24 1.014
C11: C5 1.396, C12 1.390, H25 1.082
C12: C2 1.395, C11 1.390, H26 1.084

Double bond: C6=N7
Aromatic bonds: C2:C3, C2:C12, C3:C4, C4:C5, C5:C11, C11:C12

C6=N7 Z: C5 and C8 on the same side

SMILES: Cc1ccc(/C=N\CCN)cc1

---

atom x y z
O1 2.879 -2.422 1.768
C2 2.192 -1.964 2.627
C3 2.339 -2.253 4.102
Cl4 0.917 -3.125 4.715
O5 1.168 -1.080 2.449
N6 0.950 -0.780 1.090
C7 -0.052 0.007 1.003
C8 -0.495 0.478 -0.310
C9 -1.581 1.350 -0.373
C10 -2.040 1.821 -1.595
C11 -1.391 1.400 -2.744
N12 -1.868 1.890 -4.044
O13 -2.818 2.658 -4.044
O14 -1.284 1.498 -5.043
C15 -0.306 0.533 -2.713
C16 0.143 0.072 -1.488
H17 3.210 -2.879 4.242
H18 2.429 -1.330 4.667
H19 -0.588 0.335 1.890
H20 -2.071 1.664 0.539
H21 -2.877 2.496 -1.670
H22 0.165 0.236 -3.637
H23 0.982 -0.605 -1.430

Bonds of each atom but hydrogen, with their lengths:
O1: C2 1.191
C2: O1 1.191, C3 1.510, O5 1.364
C3: C2 1.510, Cl4 1.777, H17 1.082, H18 1.086
Cl4: C3 1.777
O5: C2 1.364, N6 1.409
N6: O5 1.409, C7 1.277
C7: N6 1.277, C8 1.464, H19 1.087
C8: C7 1.464, C9 1.394, C16 1.400
C9: C8 1.394, C10 1.388, H20 1.082
C10: C9 1.388, C11 1.385, H21 1.078
C11: C10 1.385, N12 1.469, C15 1.389
N12: C11 1.469, O13 1.222, O14 1.222
O13: N12 1.222
O14: N12 1.222
C15: C11 1.389, C16 1.384, H22 1.079
C16: C8 1.400, C15 1.384, H23 1.080

Double bonds: O1=C2, N6=C7, N12=O13
Aromatic bonds: C8:C9, C8:C16, C9:C10, C10:C11, C11:C15, C15:C16

N6=C7 E: O5 and C8 on opposite sides

SMILES: O=C(CCl)O/N=C/c1ccc([N+](=O)[O-])cc1

---

atom x y z
C1 -3.342 -0.361 1.780
C2 -2.664 0.458 0.960
C3 -1.379 0.048 0.440
C4 -0.576 0.738 -0.406
C5 -0.886 2.074 -0.975
O6 -1.872 2.726 -0.702
C7 0.714 0.166 -0.854
O8 1.449 0.697 -1.647
O9 0.968 -1.050 -0.294
C10 2.223 -1.667 -0.400
C11 3.430 -0.785 -0.365
O12 2.233 -2.856 -0.427
H13 -4.303 -0.082 2.184
H14 -2.942 -1.327 2.058
H15 -3.054 1.422 0.678
H16 -1.033 -0.928 0.762
H17 -0.140 2.449 -1.687
H18 4.262 -1.380 -0.005
H19 3.640 -0.425 -1.369
H20 3.271 0.082 0.270

Bonds of each atom but hydrogen, with their lengths:
C1: C2 1.343, H13 1.079, H14 1.082
C2: C1 1.343, C3 1.446, H15 1.077
C3: C2 1.446, C4 1.355, H16 1.084
C4: C3 1.355, C5 1.485, C7 1.481
C5: C4 1.485, O6 1.213, H17 1.097
O6: C5 1.213
C7: C4 1.481, O8 1.205, O9 1.363
O8: C7 1.205
O9: C7 1.363, C10 1.402
C10: O9 1.402, C11 1.495, O12 1.189
C11: C10 1.495, H18 1.084, H19 1.087, H20 1.086
O12: C10 1.189

Double bonds: C1=C2, C3=C4, C5=O6, C7=O8, C10=O12

C3=C4 E: C2 and C7 on opposite sides

SMILES: C=C/C=C(\C=O)C(=O)OC(C)=O

---

atom x y z
C1 2.177 2.359 -2.892
C2 1.965 1.595 -1.983
C3 1.720 0.684 -0.866
C4 0.928 1.327 0.281
N5 -0.466 1.559 -0.012
C6 -0.811 2.796 -0.690
C7 -1.379 0.545 -0.022
C8 -1.299 -0.762 0.339
P9 0.073 -1.770 0.935
C10 -0.343 -3.342 0.080
C11 -0.560 -2.208 2.608
H12 2.365 3.024 -3.697
H13 2.675 0.331 -0.474
H14 1.183 -0.196 -1.217
H15 0.995 0.665 1.145
H16 1.380 2.282 0.547
H17 -0.551 2.783 -1.749
H18 -0.280 3.622 -0.219
H19 -1.879 2.973 -0.588
H20 -2.351 0.889 -0.356
H21 -2.251 -1.282 0.264
H22 -0.133 -3.245 -0.985
H23 0.273 -4.148 0.479
H24 -1.395 -3.601 0.212
H25 -1.593 -2.555 2.565
H26 -0.509 -1.334 3.255
H27 0.064 -2.992 3.037

Bonds of each atom but hydrogen, with their lengths:
C1: C2 1.206, H12 1.061
C2: C1 1.206, C3 1.462
C3: C2 1.462, C4 1.535, H13 1.091, H14 1.089
C4: C3 1.535, N5 1.443, H15 1.091, H16 1.090
N5: C4 1.443, C6 1.452, C7 1.365
C6: N5 1.452, H17 1.091, H18 1.089, H19 1.087
C7: N5 1.365, C8 1.358, H20 1.084
C8: C7 1.358, P9 1.804, H21 1.087
P9: C8 1.804, C10 1.837, C11 1.842
C10: P9 1.837, H22 1.090, H23 1.090, H24 1.091
C11: P9 1.842, H25 1.091, H26 1.089, H27 1.090

Double bond: C7=C8
Triple bond: C1#C2

C7=C8 Z: N5 and P9 on the same side

SMILES: C#CCCN(C)/C=C\P(C)C

---

atom x y z
C1 -1.292 -2.323 0.586
C2 -0.128 -1.678 0.514
N3 -0.040 -0.348 0.101
C4 1.108 0.340 0.027
S5 2.625 -0.204 0.391
N6 0.959 1.662 -0.413
C7 -0.180 2.329 -0.764
O8 -1.304 1.867 -0.757
H9 -2.228 -1.846 0.329
H10 -1.315 -3.349 0.910
H11 0.820 -2.125 0.765
H12 -0.883 0.155 -0.162
H13 1.833 2.161 -0.460
H14 0.028 3.361 -1.066

Bonds of each atom but hydrogen, with their lengths:
C1: C2 1.333, H9 1.082, H10 1.076
C2: C1 1.333, N3 1.395, H11 1.078
N3: C2 1.395, C4 1.340, H12 1.016
C4: N3 1.340, S5 1.652, N6 1.401
S5: C4 1.652
N6: C4 1.401, C7 1.366, H13 1.008
C7: N6 1.366, O8 1.215, H14 1.095
O8: C7 1.215

Double bonds: C1=C2, C4=S5, C7=O8

SMILES: C=CNC(=S)NC=O

---

atom x y z
C1 2.949 0.295 -0.112
C2 2.617 -0.872 0.444
O3 1.461 -1.208 1.068
C4 0.482 -0.179 1.213
C5 -0.445 -0.664 2.295
C6 -1.771 -0.707 2.209
C7 -0.216 0.135 -0.085
C8 -0.634 1.436 -0.351
C9 -1.325 1.730 -1.522
C10 -1.598 0.721 -2.438
C11 -1.180 -0.580 -2.177
C12 -0.496 -0.874 -1.003
H13 2.286 1.143 -0.165
H14 3.928 0.385 -0.554
H15 3.295 -1.713 0.448
H16 0.991 0.724 1.571
H17 0.058 -0.984 3.200
H18 -2.366 -1.056 3.041
H19 -2.293 -0.398 1.313
H20 -0.415 2.223 0.361
H21 -1.641 2.744 -1.720
H22 -2.129 0.948 -3.351
H23 -1.388 -1.367 -2.888
H24 -0.166 -1.882 -0.796

Bonds of each atom but hydrogen, with their lengths:
C1: C2 1.335, H13 1.078, H14 1.078
C2: C1 1.335, O3 1.356, H15 1.080
O3: C2 1.356, C4 1.428
C4: O3 1.428, C5 1.505, C7 1.507, H16 1.097
C5: C4 1.505, C6 1.329, H17 1.084
C6: C5 1.329, H18 1.081, H19 1.082
C7: C4 1.507, C8 1.392, C12 1.393
C8: C7 1.392, C9 1.391, H20 1.084
C9: C8 1.391, C10 1.390, H21 1.080
C10: C9 1.390, C11 1.391, H22 1.080
C11: C10 1.391, C12 1.390, H23 1.081
C12: C7 1.393, C11 1.390, H24 1.081

Double bonds: C1=C2, C5=C6
Aromatic bonds: C7:C8, C7:C12, C8:C9, C9:C10, C10:C11, C11:C12

C4 [C@H]: H16, C5, C7 anticlockwise seen from O3

SMILES: C=CO[C@H](C=C)c1ccccc1

---

atom x y z
C1 -1.643 2.013 -0.970
C2 -0.817 0.824 -0.783
C3 -0.133 -0.155 -0.627
C4 0.701 -1.336 -0.416
N5 0.523 -1.867 0.933
C6 1.188 -1.427 1.893
Br7 2.518 -0.029 1.823
H8 -1.903 2.450 -0.008
H9 -1.110 2.763 -1.550
H10 -2.564 1.766 -1.494
H11 0.415 -2.120 -1.113
H12 1.749 -1.082 -0.590
H13 1.074 -1.801 2.901

Bonds of each atom but hydrogen, with their lengths:
C1: C2 1.460, H8 1.088, H9 1.088, H10 1.088
C2: C1 1.460, C3 1.204
C3: C2 1.204, C4 1.461
C4: C3 1.461, N5 1.461, H11 1.087, H12 1.092
N5: C4 1.461, C6 1.248
C6: N5 1.248, Br7 1.931, H13 1.081
Br7: C6 1.931

Double bond: N5=C6
Triple bond: C2#C3

N5=C6 Z: C4 and Br7 on the same side

SMILES: CC#CC/N=C\Br

---

atom x y z
C1 -0.433 -0.665 -2.104
N2 0.464 -0.808 -0.967
C3 0.093 -0.378 0.160
C4 -1.200 0.287 0.546
C5 -0.993 1.756 0.812
F6 -0.618 2.385 -0.334
F7 -2.165 2.317 1.208
O8 0.899 -0.456 1.242
C9 2.186 -1.024 1.005
H10 0.047 -1.095 -2.978
H11 -1.377 -1.192 -1.949
H12 -0.651 0.382 -2.315
H13 -1.573 -0.168 1.462
H14 -1.949 0.186 -0.234
H15 -0.241 1.962 1.571
H16 2.692 -1.002 1.964
H17 2.729 -0.442 0.265
H18 2.090 -2.045 0.643

Bonds of each atom but hydrogen, with their lengths:
C1: N2 1.455, H10 1.086, H11 1.092, H12 1.090
N2: C1 1.455, C3 1.262
C3: N2 1.262, C4 1.504, O8 1.351
C4: C3 1.504, C5 1.507, H13 1.089, H14 1.086
C5: C4 1.507, F6 1.360, F7 1.358, H15 1.088
F6: C5 1.360
F7: C5 1.358
O8: C3 1.351, C9 1.427
C9: O8 1.427, H16 1.085, H17 1.087, H18 1.088

Double bond: N2=C3

N2=C3 E: C1 and O8 on opposite sides

SMILES: C/N=C(\CC(F)F)OC